Conformers (computed, isolated molecules, atoms numbered as in the SMILES, hydrogens last, ±0.4 kJ/mol)

CSc1ccc(C#N)nc1:

conformer,shape,energy above the lowest (kJ/mol)
1,C1-S2-C3-C4 179°,0.00
2,C1-S2-C3-C4 2°,0.10

CSc1ccc(C(=O)O)cn1:

conformer,shape,energy above the lowest (kJ/mol)
1,C1-S2-C3-C4 -180°; C5-C6-C7-O8 0°; C6-C7-O9-H17 180°,0.00
2,C1-S2-C3-C4 -180°; C5-C6-C7-O8 -180°; C6-C7-O9-H17 -180°,1.06
3,C1-S2-C3-C4 -179°; C5-C6-C7-O8 12°; C6-C7-O9-H17 6°,26.40
4,C1-S2-C3-C4 -179°; C5-C6-C7-O8 -161°; C6-C7-O9-H17 7°,29.45

CSc1ccc(C(=O)O)nc1:

conformer,shape,energy above the lowest (kJ/mol)
1,C1-S2-C3-C4 -1°; C5-C6-C7-O8 0°; C6-C7-O9-H17 0°; hydrogen bond O9-H···N10 1.99 Å,0.00
2,C1-S2-C3-C4 2°; C5-C6-C7-O8 1°; C6-C7-O9-H17 180°,14.72
3,C1-S2-C3-C4 180°; C5-C6-C7-O8 -1°; C6-C7-O9-H17 180°,14.73
4,C1-S2-C3-C4 179°; C5-C6-C7-O8 180°; C6-C7-O9-H17 180°,20.08

CSc1ccc(C(C)(C)C)nc1:

conformer,shape,energy above the lowest (kJ/mol)
1,C1-S2-C3-C4 58°; C5-C6-C7-C8 121°,0.00
2,C1-S2-C3-C4 60°; C5-C6-C7-C8 -180°,3.44